Geometry, calculated (isolated molecules, Å, at the energy minimum)

31
C13H13NO4
C 1.445 2.220 0.263
H 1.633 -2.000 1.443
C -0.119 -1.912 0.172
H 2.533 2.132 0.155
C -2.155 -1.785 -1.142
C -2.246 -3.168 -1.101
H -1.020 -0.087 -0.524
O 2.044 2.372 2.673
H 2.994 4.011 1.710
H -0.306 1.722 -1.824
O -3.418 -5.049 -1.728
C -1.093 -1.161 -0.505
H 0.482 -3.899 0.722
O 0.856 0.932 0.127
H 2.336 0.242 1.401
N -3.362 -3.828 -1.780
C 0.898 3.116 -0.805
H 1.719 4.455 2.957
H -2.908 -1.218 -1.666
C 2.091 3.735 2.241
O -4.174 -3.121 -2.362
C 1.163 2.789 1.628
C 0.046 2.741 -1.754
H 1.247 4.141 -0.757
C 1.029 -1.324 0.853
C -0.257 -3.308 0.200
H -0.305 3.450 -2.488
H -1.419 -5.017 -0.420
C 1.462 -0.055 0.837
C -1.311 -3.944 -0.433
H 0.115 2.819 1.907

Structure: C=C[C@H](O/C=C\c1ccc([N+](=O)[O-])cc1)[C@@H]1CO1